Computed conformers (isolated molecules, atoms numbered as in the SMILES, hydrogens last, ±0.4 kJ/mol)

Fc1ccc([C@@H]2CCC=C2C(F)(F)F)cc1:

{"conformer": "1", "shape": "C4-C5-C6-C7 74°; C9-C10-C11-F12 5°", "energy_above_the_lowest_kj_per_mol": 0.0}
{"conformer": "2", "shape": "C4-C5-C6-C7 -119°; C9-C10-C11-F12 125°", "energy_above_the_lowest_kj_per_mol": 0.6}

Fc1ccc([C@@H]2CCC=C2C2CCC2)cc1:

{"conformer": "1", "shape": "C4-C5-C6-C7 -109°; C9-C10-C11-C12 113°", "energy_above_the_lowest_kj_per_mol": 0.0}
{"conformer": "2", "shape": "C4-C5-C6-C7 60°; C9-C10-C11-C12 10°", "energy_above_the_lowest_kj_per_mol": 0.2}
{"conformer": "3", "shape": "C4-C5-C6-C7 -124°; C9-C10-C11-C12 -1°", "energy_above_the_lowest_kj_per_mol": 0.4}
{"conformer": "4", "shape": "C4-C5-C6-C7 -111°; C9-C10-C11-C12 104°", "energy_above_the_lowest_kj_per_mol": 4.3}